Enthalpies of isomers, calculated (isolated molecules, 298.15 K)

C9H14N2S2 (±0.2 kcal/mol)

isomer,enthalpy above the lowest of these (kcal/mol)
CS[C@@H]1CC[C@H]1N(C)c1cnsc1,0.0
CS[C@@H]1CC[C@@H]1N(C)c1cnsc1,1.5

C4H3FO (±0.16 kcal/mol)

isomer,enthalpy above the lowest of these (kcal/mol)
O=C=C/C=C\F,0.0
O=C=C/C=C/F,1.9

C7H12F3NO2 (±0.2 kcal/mol)

isomer,enthalpy above the lowest of these (kcal/mol)
ON[C@@H]1CCOCC[C@H]1C(F)(F)F,0.0
ON[C@@H]1CCOCC[C@@H]1C(F)(F)F,0.6

C14H25NO4S2 (±0.3 kcal/mol)

isomer,enthalpy above the lowest of these (kcal/mol)
CS[C@@H]1CCCN[C@@H]1OC(=O)[C@H]1CC[C@H](S(C)(=O)=O)CC1,0.0
CS[C@@H]1CCCN[C@H]1OC(=O)[C@H]1CC[C@H](S(C)(=O)=O)CC1,4.9
CS[C@@H]1CCCN[C@@H]1OC(=O)[C@H]1CC[C@@H](S(C)(=O)=O)CC1,5.6

C13H25N2O4P (±0.3 kcal/mol)

isomer,enthalpy above the lowest of these (kcal/mol)
COC(=O)OC(=O)[C@@H]1CCCC[C@@H](N(C)CP(C)C)N1,0.0
COC(=O)OC(=O)[C@@H]1CCCC[C@H](N(C)CP(C)C)N1,1.5

C11H21Cl (±0.5 kcal/mol)

isomer,enthalpy above the lowest of these (kcal/mol)
CC(C)(C)[C@H]1CC[C@H](CCl)CC1,0.0
CC(C)(C)[C@@H](Cl)CCC1CCC1,22.4

C6H10O3 (±0.19 kcal/mol)

isomer,enthalpy above the lowest of these (kcal/mol)
C[C@@H]1C[C@H](CO)C(=O)O1,0.0
C[C@@H]1C[C@@H](CO)C(=O)O1,0.6

C10H8Cl2FN4O3PS (±0.3 kcal/mol)

isomer,enthalpy above the lowest of these (kcal/mol)
O=C(OCCl)c1c([P@@](CCl)C/C=N\O)nnc2c(F)nsc12,0.0
O=C(OCCl)c1c([P@@](CCl)C/C=N/O)nnc2c(F)nsc12,0.5